Vibrations, computed (isolated molecules, harmonic)

OCC[C@H]1CC[C@H](C(F)(F)F)CC1, C9H15F3O

Harmonic vibrations (cm^-1): 39, 51, 73, 120, 145, 198, 222, 230, 267, 269, 307, 343, 400, 421, 460, 461, 496, 546, 565, 578, 705, 774, 805, 824, 889, 919, 919, 933, 976, 1004, 1044, 1057, 1083, 1095, 1112, 1126, 1136, 1163, 1173, 1212, 1216, 1247, 1265, 1281, 1290, 1303, 1322, 1327, 1341, 1354, 1371, 1386, 1390, 1404, 1415, 1432, 1456, 1478, 1488, 1497, 1499, 1513, 1534, 3003, 3006, 3010, 3021, 3035, 3037, 3040, 3047, 3048, 3069, 3076, 3084, 3097, 3100, 3859
Zero-point energy: 149.4 kcal/mol
Entropy at 298.15 K (vibrations below 60 cm^-1 counted as 60): 470.2 J/(mol K)
Rotational constants (GHz): 1.916, 0.337, 0.320

COCc1cccs1, C6H8OS

Harmonic vibrations (cm^-1): 39, 90, 144, 227, 261, 361, 439, 498, 573, 651, 684, 714, 766, 842, 872, 914, 947, 1011, 1063, 1098, 1137, 1185, 1204, 1219, 1262, 1318, 1383, 1404, 1476, 1482, 1495, 1499, 1516, 1580, 2998, 3001, 3065, 3101, 3146, 3206, 3226, 3254
Zero-point energy: 80.6 kcal/mol
Entropy at 298.15 K (vibrations below 60 cm^-1 counted as 60): 372.5 J/(mol K)
Rotational constants (GHz): 3.504, 1.222, 1.081

CC(C)CNC(=O)OCC(C)(C)C, C10H21NO2

Harmonic vibrations (cm^-1): 24, 33, 49, 76, 80, 88, 208, 218, 227, 245, 249, 267, 270, 279, 282, 307, 346, 372, 386, 409, 417, 444, 453, 518, 625, 695, 761, 790, 833, 865, 928, 933, 944, 955, 957, 962, 965, 975, 995, 1043, 1063, 1090, 1157, 1176, 1195, 1205, 1254, 1260, 1268, 1306, 1312, 1345, 1348, 1383, 1400, 1401, 1404, 1406, 1413, 1426, 1433, 1479, 1484, 1488, 1493, 1495, 1496, 1501, 1511, 1512, 1514, 1519, 1526, 1554, 1785, 3022, 3025, 3026, 3027, 3032, 3038, 3052, 3062, 3095, 3099, 3100, 3102, 3103, 3108, 3110, 3112, 3115, 3116, 3117, 3128, 3666
Zero-point energy: 192.0 kcal/mol
Entropy at 298.15 K (vibrations below 60 cm^-1 counted as 60): 528.0 J/(mol K)
Rotational constants (GHz): 1.530, 0.360, 0.345

C/N=C(/CC#N)C(C)C, C7H12N2

Harmonic vibrations (cm^-1): 62, 75, 103, 126, 208, 233, 258, 278, 286, 294, 367, 370, 458, 469, 587, 642, 766, 910, 925, 938, 942, 982, 1044, 1078, 1099, 1139, 1150, 1207, 1229, 1286, 1324, 1342, 1372, 1407, 1427, 1437, 1463, 1493, 1497, 1506, 1516, 1520, 1526, 1709, 2295, 3026, 3038, 3043, 3055, 3064, 3095, 3114, 3118, 3120, 3133, 3133, 3137
Zero-point energy: 113.5 kcal/mol
Entropy at 298.15 K (vibrations below 60 cm^-1 counted as 60): 420.4 J/(mol K)
Rotational constants (GHz): 2.094, 1.241, 1.014

C/N=C(\CC#N)C(C)C, C7H12N2

Harmonic vibrations (cm^-1): 29, 62, 72, 123, 196, 212, 231, 263, 302, 332, 356, 366, 445, 479, 562, 690, 784, 893, 931, 936, 950, 979, 1028, 1093, 1110, 1132, 1160, 1173, 1212, 1266, 1311, 1336, 1393, 1408, 1424, 1436, 1472, 1491, 1494, 1497, 1510, 1518, 1527, 1726, 2295, 3011, 3017, 3035, 3048, 3071, 3085, 3109, 3120, 3124, 3126, 3137, 3139
Zero-point energy: 113.3 kcal/mol
Entropy at 298.15 K (vibrations below 60 cm^-1 counted as 60): 427.4 J/(mol K)
Rotational constants (GHz): 2.112, 1.125, 0.934

CN(CC=O)C(=O)CC=O, C6H9NO3

Harmonic vibrations (cm^-1): 43, 61, 74, 90, 130, 152, 169, 222, 320, 342, 410, 448, 487, 594, 693, 704, 733, 808, 873, 906, 998, 1037, 1073, 1087, 1145, 1153, 1206, 1260, 1281, 1338, 1379, 1406, 1416, 1436, 1444, 1476, 1487, 1517, 1538, 1723, 1777, 1791, 2939, 2956, 3041, 3050, 3087, 3110, 3115, 3155, 3166
Zero-point energy: 94.1 kcal/mol
Entropy at 298.15 K (vibrations below 60 cm^-1 counted as 60): 437.5 J/(mol K)
Rotational constants (GHz): 2.618, 0.819, 0.729